Computed conformers (isolated molecules, atoms numbered as in the SMILES, hydrogens last, ±0.4 kJ/mol)

C[C@H](CF)C(C)(C)C

conformer	shape	energy above the lowest (kJ/mol)
1	C1-C2-C3-F4 65°; C1-C2-C5-C6 -48°	0.0
2	C1-C2-C3-F4 156°; C1-C2-C5-C6 173°	2.5

CN(C)[C@H]1CCC[C@]2(/N=N/c3ccccc3)CCN[C@H]12

conformer	shape	energy above the lowest (kJ/mol)
1	C1-N2-C4-C5 75°; C7-C8-N9-N10 -109°; N9-N10-C11-C12 -162°; N2 on C4 equatorial; N9 on C8 equatorial; C17 on C8 axial; N19 on C20 equatorial	0.0
2	C1-N2-C4-C5 -80°; C7-C8-N9-N10 -146°; N9-N10-C11-C12 0°; N2 on C4 equatorial; N9 on C8 equatorial; C17 on C8 axial; N19 on C20 equatorial	0.1
3	C1-N2-C4-C5 76°; C7-C8-N9-N10 -100°; N9-N10-C11-C12 -163°; N2 on C4 equatorial; N9 on C8 equatorial; C17 on C8 axial; N19 on C20 equatorial	0.2
4	C1-N2-C4-C5 172°; C7-C8-N9-N10 -176°; N9-N10-C11-C12 25°; N2 on C4 axial; N9 on C8 axial; C17 on C8 equatorial; N19 on C20 axial	9.5